**Heats of reaction, calculated (gas phase, 298.15 K, from a machine-learned potential, ±0.03 eV)**

| reaction | heat of reaction (eV) |
| --- | --- |
| Cc1ccc(C(C)C=O)cc1 + CO (methanol) → COC(O)C(C)c1ccc(C)cc1 | -0.546 |
| Cc1ccc(C(C)C=O)cc1 + NO (hydroxylamine) → Cc1ccc(C(C)C=NO)cc1 + O (water) | -0.537 |
| Cc1ccc(C(C)C=O)cc1 + O[N+](=O)[O-] (nitric acid) → Cc1ccc(C(C)C=O)c([N+](=O)[O-])c1 + O (water) | -1.190 |
| Cc1ccc(C(C)C=O)cc1 + ClCl (chlorine) → Cc1ccc(C(C=O)CCl)cc1 + Cl (hydrogen chloride) | -1.198 |
| Cc1ccc(C(C)C=O)cc1 + O (water) → Cc1ccc(C(C)C(O)O)cc1 | -0.336 |
| Cc1ccc(C(C)C=O)cc1 + C#N (hydrogen cyanide) → Cc1ccc(C(C)C(O)C#N)cc1 | -0.638 |
| Cc1ccc(C(C)C=O)cc1 + O[N+](=O)[O-] (nitric acid) → Cc1ccc(C(C)C=O)cc1[N+](=O)[O-] + O (water) | -1.229 |
| Cc1ccc(C(C)C=O)cc1 + CN (methylamine) → CN=CC(C)c1ccc(C)cc1 + O (water) | -0.207 |